**Calculated reaction enthalpies from bond strengths (gas phase, 298.15 K, bond dissociation enthalpies in kcal/mol, from a machine-learned potential, ±0.5 kcal/mol)**

NC(C=O)C(=O)NCBr + water (O) -> NC(O)C=O + O=CNCBr
Broken: C-C in NC(C=O)C(=O)NCBr 67.5, O-H in water (O) 118.6
Formed: C-O in NC(O)C=O 76.1, C-H in O=CNCBr 94.3
ΔH = 186.1 - 170.4 = 15.7 kcal/mol

Clc1ncco1 + methane (C) -> Cc1ncco1 + hydrogen chloride (Cl)
Broken: C-Cl in Clc1ncco1 99.5, C-H in methane (C) 104.7
Formed: C-C in Cc1ncco1 113.8, Cl-H in hydrogen chloride (Cl) 103.0
ΔH = 204.2 - 216.8 = -12.6 kcal/mol

CC(C)C#CCN + water (O) -> CC(C)C#CO + methylamine (CN)
Broken: C-C in CC(C)C#CCN 116.1, O-H in water (O) 118.6
Formed: C-O in CC(C)C#CO 120.3, C-H in methylamine (CN) 92.7
ΔH = 234.7 - 213.0 = 21.7 kcal/mol

COc1ccc(C(F)Cl)cc1 + hydrogen chloride (Cl) -> COc1ccc(Cl)cc1 + FCCl
Broken: C-C in COc1ccc(C(F)Cl)cc1 104.1, Cl-H in hydrogen chloride (Cl) 103.0
Formed: C-Cl in COc1ccc(Cl)cc1 97.5, C-H in FCCl 98.9
ΔH = 207.1 - 196.4 = 10.7 kcal/mol